## Reaction thermochemistry, computed (isolated molecules, 298.15 K, ±3 kJ/mol)

reaction: ΔH (kJ/mol)
CNC1CCC(S(N)(=O)=O)CC(C(F)F)C1 + ClCl → CNC1CCC(S(N)(=O)=O)CC(C(F)F)C1Cl + Cl: -127
CNC1CCC(S(N)(=O)=O)CC(C(F)F)C1 + ClCl → CNC1CCC(S(N)(=O)=O)C(Cl)C(C(F)F)C1 + Cl: -115
CNC1CCC(S(N)(=O)=O)CC(C(F)F)C1 + C → CNC1CCC(S(N)(=O)=O)CC(C)C1 + FCF: 39
CNC1CCC(S)CO1 + ClCl → CNC1CCC(S)(Cl)CO1 + Cl: -123
CNC1CCC(S)CO1 + ClCl → CNC1CCC(S)C(Cl)O1 + Cl: -133
CNC1CCC(S)CS1 + ClCl → CNC1SCC(S)CC1Cl + Cl: -127
CNC1CCC(S)CS1 + ClCl → CNC1CCC(S)C(Cl)S1 + Cl: -112
CNC1CCC(S)CS1 + OO → CNC1CCC(S)CS1=O + O: -219
CNC1CCC1(Br)SC + Cl → CNC1CCC1(Cl)SC + Br: 9
CNC1CCC1(Br)SC + [H][H] → CCC(Br)(CNC)SC: -124
CNC1CCC1(Br)SC + OO → CNC1CCC1(Br)S(C)=O + O: -220
CNC1CCC1(Br)SC → CNC1CC=C1SC + Br: 87
CNC1CCC2CCCC2(CNc2nn[nH]n2)C1 + ClCl → CNC1CCC2C(Cl)CCC2(CNc2nn[nH]n2)C1 + Cl: -130
CNC1CCC2CCCC2(CNc2nn[nH]n2)C1 + C → CNC1CCC2CCCC2(C)C1 + CNc1nn[nH]n1: 18
CNC1CCC2CCCC2(CNc2nn[nH]n2)C1 + ClCl → CNC1CCC2CCCC2(CNc2nn[nH]n2)C1Cl + Cl: -125
CNC1CCC2CCCC2C1 + ClCl → CNC1CCC2CCCC2C1Cl + Cl: -136
CNC1CCC2CCCC2C1 + ClCl → CNC1(Cl)CCC2CCCC2C1 + Cl: -160
CNC1CCCC(C)C1 + ClCl → CNC1CCCC(C)(Cl)C1 + Cl: -142
CNC1CCCC(C)C1 + ClCl → CNC1CCCC(C)C1Cl + Cl: -136